**Calculated enthalpies of isomers of C12H21N5O2 (isolated molecules, 298.15 K, ±0.3 kcal/mol)**

isomer,enthalpy above the lowest of these (kcal/mol)
CCO[C@H]1[C@@H](CCc2ccnnn2)NCN[C@H]1CO,0.0
CCO[C@@H]1[C@@H](CCc2ccnnn2)NCN[C@H]1CO,1.0
CCO[C@H]1[C@@H](CO)NCN[C@@H]1CCc1ccnnn1,2.2
CCO[C@H]1[C@H](CO)NCN[C@H]1CCc1ccnnn1,4.1